# Conformers (calculated, gas phase, atoms numbered as in the SMILES, hydrogens last, ±0.1 kcal/mol)

## CS(=O)(=O)CC(=O)COS(C)(=O)=O

conformer  shape                                                                                        ΔE (kcal/mol)
1          C1-S2-C5-C6 70°; S2-C5-C6-O7 -85°; C5-C6-C8-O9 -179°; C6-C8-O9-S10 -79°; C8-O9-S10-C11 118°  0.00
2          C1-S2-C5-C6 -72°; S2-C5-C6-O7 91°; C5-C6-C8-O9 -21°; C6-C8-O9-S10 162°; C8-O9-S10-C11 -89°   0.15
3          C1-S2-C5-C6 -72°; S2-C5-C6-O7 83°; C5-C6-C8-O9 -32°; C6-C8-O9-S10 -77°; C8-O9-S10-C11 179°   0.61
4          C1-S2-C5-C6 72°; S2-C5-C6-O7 -80°; C5-C6-C8-O9 34°; C6-C8-O9-S10 69°; C8-O9-S10-C11 84°      0.77
5          C1-S2-C5-C6 -56°; S2-C5-C6-O7 104°; C5-C6-C8-O9 171°; C6-C8-O9-S10 -82°; C8-O9-S10-C11 -87°  1.15

## O=C(O)N1CCO[C@@H](O)C1

conformer  shape                                                 ΔE (kcal/mol)
1          O1-C2-O3-H11 -1°; O1-C2-N4-C5 8°; O7-C8-O9-H17 -58°   0.00
2          O1-C2-O3-H11 0°; O1-C2-N4-C5 5°; O7-C8-O9-H17 -55°    0.37
3          O1-C2-O3-H11 0°; O1-C2-N4-C5 167°; O7-C8-O9-H17 91°   0.93
4          O1-C2-O3-H11 0°; O1-C2-N4-C5 -171°; O7-C8-O9-H17 56°  1.12

## O=[N+]([O-])/C=C/C[SiH3]

conformer  shape                                 ΔE (kcal/mol)
1          O1-N2-C4-C5 -180°; C4-C5-C6-Si7 106°  0.00
2          O1-N2-C4-C5 0°; C4-C5-C6-Si7 0°       2.05